## Isomers (calculated, isolated molecules, 298.15 K, from a machine-learned potential, ±0.015 eV)

### C5H7NS2

| isomer | relative enthalpy (eV) |
| --- | --- |
| CCc1nc(S)cs1 | 0.007 |
| CSc1nc(C)cs1 | 0.000 |
| CSc1ncsc1C | 0.130 |

### C12H9N5OS2

| isomer | relative enthalpy (eV) |
| --- | --- |
| O[C@@H](c1ncsn1)[C@H]1Cc2ncc3cncnc3c2S1 | 0.000 |
| O[C@@H](c1ncsn1)[C@@H]1Cc2ncc3cncnc3c2S1 | 0.040 |